**Reaction energies (computed, isolated molecules, 298.15 K, machine-learned potential, ±0.6 kcal/mol)**

reaction	type	heat of reaction (kcal/mol)	ΔG (kcal/mol)
OCc1ccc(C2CC=CCC2)s1 ⇌ C=Cc1ccc(CO)s1 + C=CC=C	reverse of the Diels-Alder reaction with 1,3-butadiene	37.0	22.2
C=Cc1ccc(C=O)s1 + [H][H] ⇌ C=Cc1ccc(CO)s1	reverse of the loss of hydrogen from the alcohol	-13.3	-5.1
C=Cc1cc(Cl)c(CO)s1 + Cl ⇌ C=Cc1ccc(CO)s1 + ClCl	reverse of the chlorination of the aromatic ring	28.1	27.6
CC(Br)c1ccc(CO)s1 ⇌ C=Cc1ccc(CO)s1 + Br	reverse of the addition of hydrogen bromide to the C=C bond	15.1	4.3
C=Cc1ccc(C(O)Cl)s1 + Cl ⇌ C=Cc1ccc(CO)s1 + ClCl	reverse of the chlorination of a saturated carbon	31.4	30.6
C=C + Cc1ccc(CO)s1 ⇌ C=Cc1ccc(CO)s1 + C	reverse of the exchange of groups with methane	-7.9	-6.6
CC(O)c1ccc(CO)s1 ⇌ C=Cc1ccc(CO)s1 + O	reverse of the addition of water to the C=C bond	8.1	-3.1
C=Cc1ccc(C)s1 + CO ⇌ C=Cc1ccc(CO)s1 + C	reverse of the exchange of groups with methane	-4.5	-2.5
CC(=O)Nc1sccc1[N+](=O)[O-] + O ⇌ CC(=O)Nc1cccs1 + O[N+](=O)[O-]	reverse of the nitration of the aromatic ring with nitric acid	34.7	32.7
CC(=O)O + Nc1cccs1 ⇌ CC(=O)Nc1cccs1 + O	reverse of the hydrolysis of the C(=O)-N bond	-3.4	-1.8
CC(=O)Nc1ccc(Cl)s1 + Cl ⇌ CC(=O)Nc1cccs1 + ClCl	reverse of the chlorination of the aromatic ring	25.5	25.2
CC(=O)Nc1sccc1Cl + Cl ⇌ CC(=O)Nc1cccs1 + ClCl	reverse of the chlorination of the aromatic ring	29.6	29.1
O=C(CCl)Nc1cccs1 + Cl ⇌ CC(=O)Nc1cccs1 + ClCl	reverse of the chlorination of a saturated carbon	26.8	25.6
CC(=O)Nc1ccc([N+](=O)[O-])s1 + O ⇌ CC(=O)Nc1cccs1 + O[N+](=O)[O-]	reverse of the nitration of the aromatic ring with nitric acid	28.1	26.7
CC + O=CNc1cccs1 ⇌ CC(=O)Nc1cccs1 + C	reverse of the exchange of groups with methane	-9.1	-9.0
CC(=O)Oc1sccc1Cl + Cl ⇌ CC(=O)Oc1cccs1 + ClCl	reverse of the chlorination of the aromatic ring	27.5	27.1
CC(=O)Oc1cc([N+](=O)[O-])cs1 + O ⇌ CC(=O)Oc1cccs1 + O[N+](=O)[O-]	reverse of the nitration of the aromatic ring with nitric acid	28.7	27.3
CC(=O)Oc1ccc([N+](=O)[O-])s1 + O ⇌ CC(=O)Oc1cccs1 + O[N+](=O)[O-]	reverse of the nitration of the aromatic ring with nitric acid	27.0	25.5
O=C(CCl)Oc1cccs1 + Cl ⇌ CC(=O)Oc1cccs1 + ClCl	reverse of the chlorination of a saturated carbon	22.4	21.6
CC(=O)Oc1cc(Cl)cs1 + Cl ⇌ CC(=O)Oc1cccs1 + ClCl	reverse of the chlorination of the aromatic ring	27.6	27.1
CC(=O)O + Oc1cccs1 ⇌ CC(=O)Oc1cccs1 + O	reverse of the hydrolysis of the C(=O)-O bond	1.6	3.0
CC + O=COc1cccs1 ⇌ CC(=O)Oc1cccs1 + C	reverse of the exchange of groups with methane	-10.2	-10.1
CC(=O)c1sc(O)cc1Cl + Cl ⇌ CC(=O)c1ccc(O)s1 + ClCl	reverse of the chlorination of the aromatic ring	26.4	25.3
CC(=O)c1sc(O)cc1[N+](=O)[O-] + O ⇌ CC(=O)c1ccc(O)s1 + O[N+](=O)[O-]	reverse of the nitration of the aromatic ring with nitric acid	22.0	20.2
O=C(CCl)c1ccc(O)s1 + Cl ⇌ CC(=O)c1ccc(O)s1 + ClCl	reverse of the chlorination of a saturated carbon	24.1	23.3
CC(O)(O)c1ccc(O)s1 ⇌ CC(=O)c1ccc(O)s1 + O	reverse of the hydration of the carbonyl group	-0.2	-11.7
CC(=NO)c1ccc(O)s1 + O ⇌ CC(=O)c1ccc(O)s1 + NO	reverse of the oxime formation	9.2	7.8
CC(O)c1ccc(O)s1 ⇌ CC(=O)c1ccc(O)s1 + [H][H]	reverse of the hydrogenation of the C=O bond	9.7	0.7
CC(=O)c1cc([N+](=O)[O-])c(O)s1 + O ⇌ CC(=O)c1ccc(O)s1 + O[N+](=O)[O-]	reverse of the nitration of the aromatic ring with nitric acid	34.8	32.5
CC + O=Cc1ccc(O)s1 ⇌ CC(=O)c1ccc(O)s1 + C	reverse of the exchange of groups with methane	-9.3	-8.9
CC(=O)c1cc(Cl)c(S)s1 + Cl ⇌ CC(=O)c1ccc(S)s1 + ClCl	reverse of the chlorination of the aromatic ring	27.7	27.3
O=C(CCl)c1ccc(S)s1 + Cl ⇌ CC(=O)c1ccc(S)s1 + ClCl	reverse of the chlorination of a saturated carbon	23.8	23.1
CC(O)(C#N)c1ccc(S)s1 ⇌ CC(=O)c1ccc(S)s1 + C#N	reverse of the addition of hydrogen cyanide to the carbonyl group	4.9	-6.8
COC(C)(O)c1ccc(S)s1 ⇌ CC(=O)c1ccc(S)s1 + CO	reverse of the addition of methanol to the carbonyl group	5.9	-7.7
CC(=O)c1cc([N+](=O)[O-])c(S)s1 + O ⇌ CC(=O)c1ccc(S)s1 + O[N+](=O)[O-]	reverse of the nitration of the aromatic ring with nitric acid	28.8	26.6
CC(O)c1ccc(S)s1 ⇌ CC(=O)c1ccc(S)s1 + [H][H]	reverse of the hydrogenation of the C=O bond	11.3	2.2
CC(=O)c1sc(S)cc1Cl + Cl ⇌ CC(=O)c1ccc(S)s1 + ClCl	reverse of the chlorination of the aromatic ring	26.1	25.2
CC(=NO)c1ccc(S)s1 + O ⇌ CC(=O)c1ccc(S)s1 + NO	reverse of the oxime formation	10.3	8.9
CC(C)c1cc([N+](=O)[O-])c(N)s1 + O ⇌ CC(C)c1ccc(N)s1 + O[N+](=O)[O-]	reverse of the nitration of the aromatic ring with nitric acid	35.8	33.8
CC(C)c1sc(N)cc1[N+](=O)[O-] + O ⇌ CC(C)c1ccc(N)s1 + O[N+](=O)[O-]	reverse of the nitration of the aromatic ring with nitric acid	30.1	28.2
CC(C)(Cl)c1ccc(N)s1 + Cl ⇌ CC(C)c1ccc(N)s1 + ClCl	reverse of the chlorination of a saturated carbon	31.8	30.7
CC(C)c1sc(N)cc1Cl + Cl ⇌ CC(C)c1ccc(N)s1 + ClCl	reverse of the chlorination of the aromatic ring	29.0	28.5
CC(C)c1cc(Cl)c(N)s1 + Cl ⇌ CC(C)c1ccc(N)s1 + ClCl	reverse of the chlorination of the aromatic ring	29.6	29.0
CC(CCl)c1ccc(N)s1 + Cl ⇌ CC(C)c1ccc(N)s1 + ClCl	reverse of the chlorination of a saturated carbon	29.0	28.5
CCC + Cc1ccc(N)s1 ⇌ CC(C)c1ccc(N)s1 + C	reverse of the exchange of groups with methane	-4.3	-2.3
CC(C)c1sc(O)cc1[N+](=O)[O-] + O ⇌ CC(C)c1ccc(O)s1 + O[N+](=O)[O-]	reverse of the nitration of the aromatic ring with nitric acid	29.7	27.7
CC(C)c1cc(Cl)c(O)s1 + Cl ⇌ CC(C)c1ccc(O)s1 + ClCl	reverse of the chlorination of the aromatic ring	29.4	28.7
CC(CCl)c1ccc(O)s1 + Cl ⇌ CC(C)c1ccc(O)s1 + ClCl	reverse of the chlorination of a saturated carbon	28.8	28.3
CC(C)(Cl)c1ccc(O)s1 + Cl ⇌ CC(C)c1ccc(O)s1 + ClCl	reverse of the chlorination of a saturated carbon	31.4	30.2
CCC + Cc1ccc(O)s1 ⇌ CC(C)c1ccc(O)s1 + C	reverse of the exchange of groups with methane	-4.3	-2.2
CC(C)c1cc([N+](=O)[O-])c(O)s1 + O ⇌ CC(C)c1ccc(O)s1 + O[N+](=O)[O-]	reverse of the nitration of the aromatic ring with nitric acid	36.9	34.5
CC + CCc1ccc(O)s1 ⇌ CC(C)c1ccc(O)s1 + C	reverse of the exchange of groups with methane	-4.3	-3.1
CC(C)c1sc(O)cc1Cl + Cl ⇌ CC(C)c1ccc(O)s1 + ClCl	reverse of the chlorination of the aromatic ring	28.7	28.1
CC(C)c1ccc(Cl)s1 + Cl ⇌ CC(C)c1cccs1 + ClCl	reverse of the chlorination of the aromatic ring	25.6	25.2
CC + CCc1cccs1 ⇌ CC(C)c1cccs1 + C	reverse of the exchange of groups with methane	-4.3	-3.1
CC(C)c1ccc([N+](=O)[O-])s1 + O ⇌ CC(C)c1cccs1 + O[N+](=O)[O-]	reverse of the nitration of the aromatic ring with nitric acid	27.4	26.1
CC(C)c1cc([N+](=O)[O-])cs1 + O ⇌ CC(C)c1cccs1 + O[N+](=O)[O-]	reverse of the nitration of the aromatic ring with nitric acid	29.7	28.3
CC(C)c1sccc1Cl + Cl ⇌ CC(C)c1cccs1 + ClCl	reverse of the chlorination of the aromatic ring	28.5	28.0
CC(CCl)c1cccs1 + Cl ⇌ CC(C)c1cccs1 + ClCl	reverse of the chlorination of a saturated carbon	28.7	28.2
CC(C)(Cl)c1cccs1 + Cl ⇌ CC(C)c1cccs1 + ClCl	reverse of the chlorination of a saturated carbon	31.0	29.9